Computed geometry (gas phase, Å, at the energy minimum)

**COCCC(=O)[C@@H](O)B(O)O, C5H11BO5**

22
COCCC(=O)[C@@H](O)B(O)O C5H11BO5
C 0.291 -2.849 -0.384
O 0.279 -1.454 -0.621
C 1.506 -0.839 -0.278
C 1.399 0.658 -0.508
C 0.615 1.408 0.545
O 1.115 2.347 1.135
C -0.801 1.008 0.882
O -1.286 1.834 1.926
B -1.808 1.100 -0.375
O -2.756 2.060 -0.338
O -1.742 0.268 -1.437
H 1.069 -3.335 -0.978
H -0.681 -3.234 -0.674
H 0.466 -3.059 0.674
H 2.306 -1.248 -0.903
H 1.750 -1.059 0.768
H 0.943 0.828 -1.485
H 2.396 1.094 -0.520
H -0.760 -0.038 1.214
H -0.540 2.402 2.168
H -2.686 2.527 0.503
H -1.076 -0.422 -1.315

Rotational constants (GHz): 1.366, 0.828, 0.622

**c1cc2c([nH]1)C[C@@H]1CCCCN[C@@H]1C2, C12H18N2**

32
c1cc2c([nH]1)C[C@@H]1CCCCN[C@@H]1C2 C12H18N2
C 2.131 -3.402 0.681
C 1.671 -3.191 -0.595
C 1.163 -1.861 -0.647
C 1.338 -1.307 0.595
N 1.925 -2.250 1.398
C 0.921 0.059 1.011
C 0.685 0.904 -0.245
C 0.154 2.305 0.069
C -0.975 2.420 1.095
C -2.211 1.521 0.896
C -2.386 0.897 -0.483
N -1.470 -0.217 -0.711
C -0.179 0.155 -1.272
C 0.547 -1.097 -1.776
H 2.589 -4.264 1.132
H 1.695 -3.910 -1.398
H 2.155 -2.122 2.365
H 0.003 0.005 1.600
H 1.683 0.536 1.634
H 1.656 1.036 -0.734
H 0.984 2.915 0.435
H -0.160 2.764 -0.872
H -0.568 2.238 2.091
H -1.292 3.465 1.096
H -2.192 0.694 1.607
H -3.105 2.105 1.123
H -2.297 1.665 -1.267
H -3.400 0.500 -0.544
H -1.907 -0.885 -1.331
H -0.314 0.837 -2.128
H -0.157 -1.724 -2.331
H 1.313 -0.790 -2.492

Rotational constants (GHz): 1.455, 0.484, 0.438

**c1cc2c([nH]1)C[C@@H]1CCCCN[C@H]1C2, C12H18N2**

32
c1cc2c([nH]1)C[C@@H]1CCCCN[C@H]1C2 C12H18N2
C 2.803 -0.982 3.259
C 2.273 0.270 3.069
C 1.402 0.193 1.943
C 1.432 -1.100 1.490
N 2.286 -1.810 2.293
C 0.680 -1.630 0.321
C -0.427 -0.645 -0.075
C -1.083 -1.116 -1.374
C -2.376 -0.383 -1.730
C -2.175 0.896 -2.542
C -0.974 1.722 -2.089
N -0.827 1.747 -0.636
C 0.138 0.782 -0.116
C 0.564 1.236 1.280
H 3.495 -1.350 3.994
H 2.487 1.140 3.667
H 2.499 -2.784 2.193
H 1.348 -1.781 -0.536
H 0.232 -2.602 0.546
H -1.194 -0.658 0.709
H -0.363 -1.047 -2.197
H -1.300 -2.181 -1.254
H -3.032 -1.050 -2.293
H -2.899 -0.140 -0.804
H -2.040 0.648 -3.598
H -3.080 1.501 -2.471
H -0.060 1.330 -2.556
H -1.092 2.745 -2.448
H -0.528 2.669 -0.347
H 1.037 0.754 -0.757
H -0.340 1.446 1.860
H 1.115 2.178 1.198

Rotational constants (GHz): 1.823, 0.413, 0.353